Conformers, calculated (gas phase, atoms numbered as in the SMILES, hydrogens last, machine-learned potential, ±0.004 eV):

**C=C[C@H](C[C@@H](C=C)C(=O)OC)Oc1ccccc1**

conformer	shape	ΔE (eV)
1	C1-C2-C3-C4 116°; C2-C3-C4-C5 -177°; C3-C4-C5-C6 -52°; C4-C5-C6-C7 -99°; C4-C5-C8-O9 -130°	0.000
2	C1-C2-C3-C4 -107°; C2-C3-C4-C5 -174°; C3-C4-C5-C6 -48°; C4-C5-C6-C7 -104°; C4-C5-C8-O9 50°	0.035
3	C1-C2-C3-C4 -109°; C2-C3-C4-C5 67°; C3-C4-C5-C6 64°; C4-C5-C6-C7 -127°; C4-C5-C8-O9 -41°	0.037
4	C1-C2-C3-C4 -15°; C2-C3-C4-C5 -172°; C3-C4-C5-C6 -170°; C4-C5-C6-C7 -116°; C4-C5-C8-O9 -53°	0.040
5	C1-C2-C3-C4 -113°; C2-C3-C4-C5 74°; C3-C4-C5-C6 69°; C4-C5-C6-C7 -113°; C4-C5-C8-O9 -82°	0.046

**CC(=O)/C=C/[C@H](O)C(F)(F)F**

conformer	shape	ΔE (eV)
1	C1-C2-C4-C5 -179°; C4-C5-C6-O7 -4°; C5-C6-O7-H18 176°; C5-C6-C8-F9 178°	0.000
2	C1-C2-C4-C5 1°; C4-C5-C6-O7 -7°; C5-C6-O7-H18 -59°; C5-C6-C8-F9 66°	0.005
3	C1-C2-C4-C5 -1°; C4-C5-C6-O7 -2°; C5-C6-O7-H18 176°; C5-C6-C8-F9 179°	0.006
4	C1-C2-C4-C5 -179°; C4-C5-C6-O7 -7°; C5-C6-O7-H18 -62°; C5-C6-C8-F9 67°	0.019
5	C1-C2-C4-C5 2°; C4-C5-C6-O7 -121°; C5-C6-O7-H18 59°; C5-C6-C8-F9 -61°	0.062

**CC(=O)/C=C\[C@H](O)C(F)(F)F**

conformer	shape	ΔE (eV)
1	C1-C2-C4-C5 -163°; C4-C5-C6-O7 -72°; C5-C6-O7-H18 74°; C5-C6-C8-F9 62°; hydrogen bond O7-H···O3 1.96 Å	0.000
2	C1-C2-C4-C5 174°; C4-C5-C6-O7 35°; C5-C6-O7-H18 -48°; C5-C6-C8-F9 67°; hydrogen bond O7-H···O3 1.72 Å	0.029
3	C1-C2-C4-C5 170°; C4-C5-C6-O7 38°; C5-C6-O7-H18 -48°; C5-C6-C8-F9 -172°; hydrogen bond O7-H···O3 1.72 Å	0.030
4	C1-C2-C4-C5 172°; C4-C5-C6-O7 -144°; C5-C6-O7-H18 176°; C5-C6-C8-F9 -66°	0.084

**C[Si](C)(C)[C@]1(N)CNC[C@H]([C@@H](O)F)C1**

conformer	shape	ΔE (eV)
1	C1-Si2-C5-N6 -52°; Si2-C5-N6-H24 -165°; C9-C10-C11-O12 62°; C10-C11-O12-H33 -174°; Si2 on C5 equatorial; N6 on C5 axial; C11 on C10 equatorial	0.000
2	C1-Si2-C5-N6 -53°; Si2-C5-N6-H24 -165°; C9-C10-C11-O12 -57°; C10-C11-O12-H33 -173°; Si2 on C5 equatorial; N6 on C5 axial; C11 on C10 equatorial	0.014
3	C1-Si2-C5-N6 -53°; Si2-C5-N6-H24 77°; C9-C10-C11-O12 178°; C10-C11-O12-H33 -174°; Si2 on C5 equatorial; N6 on C5 axial; C11 on C10 equatorial	0.015
4	C1-Si2-C5-N6 -59°; Si2-C5-N6-H24 -52°; C9-C10-C11-O12 178°; C10-C11-O12-H33 -174°; Si2 on C5 equatorial; N6 on C5 axial; C11 on C10 equatorial	0.058

**C[Si](C)(C)[C@]1(N)CNC[C@@H]([C@H](O)F)C1**

conformer	shape	ΔE (eV)
1	C1-Si2-C5-N6 -172°; Si2-C5-N6-H24 60°; C9-C10-C11-O12 50°; C10-C11-O12-H33 -24°; Si2 on C5 equatorial; N6 on C5 axial; C11 on C10 axial; hydrogen bond N6-H···O12 2.08 Å; hydrogen bond O12-H···N8 1.84 Å	0.000
2	C1-Si2-C5-N6 67°; Si2-C5-N6-H24 -151°; C9-C10-C11-O12 143°; C10-C11-O12-H33 -58°; Si2 on C5 equatorial; N6 on C5 axial; C11 on C10 axial; hydrogen bond N6-H···N8 2.28 Å; hydrogen bond O12-H···N6 1.89 Å	0.100
3	C1-Si2-C5-N6 52°; Si2-C5-N6-H24 -159°; C9-C10-C11-O12 -61°; C10-C11-O12-H33 174°; Si2 on C5 equatorial; N6 on C5 axial; C11 on C10 axial	0.152
4	C1-Si2-C5-N6 62°; Si2-C5-N6-H24 43°; C9-C10-C11-O12 73°; C10-C11-O12-H33 -15°; hydrogen bond O12-H···N6 1.85 Å	0.241